## Vibrations, calculated (isolated molecules, harmonic)

### N#C[C@@](N)(C=O)CB(O)O, C4H7BN2O3

Vibrational wavenumbers, cm⁻¹: 64, 71, 97, 123, 177, 233, 269, 306, 331, 366, 390, 443, 494, 527, 561, 613, 666, 789, 800, 841, 870, 926, 962, 1011, 1036, 1088, 1136, 1148, 1254, 1270, 1348, 1400, 1405, 1453, 1471, 1634, 1793, 2273, 2981, 3040, 3094, 3498, 3594, 3605, 3851
Zero-point energy: 79.1 kcal/mol
Entropy at 298.15 K (vibrations below 60 cm^-1 counted as 60): 422.7 J/(mol K)
Rotational constants (GHz): 1.995, 0.914, 0.785

### N#C[C@@](N)(C=O)CC(F)(F)F, C5H5F3N2O

Vibrational wavenumbers, cm⁻¹: 28, 85, 108, 118, 194, 197, 212, 265, 301, 316, 392, 407, 501, 528, 542, 563, 659, 682, 799, 852, 889, 909, 938, 1040, 1061, 1159, 1205, 1248, 1292, 1326, 1348, 1395, 1424, 1473, 1676, 1798, 2291, 2968, 3087, 3150, 3510, 3592
Zero-point energy: 66.5 kcal/mol
Entropy at 298.15 K (vibrations below 60 cm^-1 counted as 60): 430.9 J/(mol K)
Rotational constants (GHz): 1.701, 0.803, 0.703

### N#C[C@@](N)(C=O)C[C@@H]1CO1, C6H8N2O2

Vibrational wavenumbers, cm⁻¹: 56, 85, 109, 120, 196, 212, 237, 298, 332, 353, 402, 478, 514, 562, 650, 785, 792, 867, 882, 914, 936, 958, 1033, 1071, 1106, 1139, 1163, 1177, 1219, 1270, 1291, 1326, 1358, 1408, 1455, 1474, 1536, 1639, 1792, 2272, 3011, 3050, 3103, 3116, 3174, 3213, 3504, 3609
Zero-point energy: 87.6 kcal/mol
Entropy at 298.15 K (vibrations below 60 cm^-1 counted as 60): 417.2 J/(mol K)
Rotational constants (GHz): 2.111, 0.970, 0.824